## Bond dissociation enthalpies, computed (gas phase, 298.15 K, some bonds left out, machine-learned potential, ±0.02 eV)

### C#CC=C(C)O

bond: radicals formed | bond dissociation enthalpy (eV)
- C-C: [C]#C + [CH]=C(C)O | 6.253
- C-H: [C]#CC=C(C)O + hydrogen atom, [H] | 5.285
- C-O: C#CC=[C]C + hydroxyl radical, [OH] | 4.966
- C-C: C#CC=[C]O + methyl radical, [CH3] | 4.702
- C-H: C#C[C]=C(C)O + hydrogen atom, [H] | 4.627
- C-H: C#CC=C([CH2])O + hydrogen atom, [H] | 3.789

### C#CC=C(O)CCCl

- C-C: [C]#C + [CH]=C(O)CCCl | 6.246
- C-H: [C]#CC=C(O)CCCl + hydrogen atom, [H] | 5.330
- C-O: C#CC=[C]CCCl + hydroxyl radical, [OH] | 4.983
- C-C: C#CC=[C]O + [CH2]CCl | 4.631
- C-H: C#C[C]=C(O)CCCl + hydrogen atom, [H] | 4.626
- C-H: C#CC=C(O)C[CH]Cl + hydrogen atom, [H] | 4.262
- C-H: C#CC=C(O)[CH]CCl + hydrogen atom, [H] | 3.743
- C-Cl: C#CC=C(O)C[CH2] + chlorine atom, [Cl] | 3.684
- O-H: C#CC=C([O])CCCl + hydrogen atom, [H] | 3.536
- C-C: C#CC=C([CH2])O + [CH2]Cl | 3.183

### C#CCC(O)=CCOC

- C-H: [C]#CCC(O)=CCOC + hydrogen atom, [H] | 5.788
- C-H: C#CCC(O)=[C]COC + hydrogen atom, [H] | 4.951
- C-O: C#CC[C]=CCOC + hydroxyl radical, [OH] | 4.933
- C-C: [C]#C + [CH2]C(O)=CCOC | 4.868
- C-C: [CH]=C(O)CC#C + [CH2]OC | 4.444
- C-H: C#CCC(O)=CCO[CH2] + hydrogen atom, [H] | 4.232
- C-C: C#C[CH2] + COCC=[C]O | 4.016
- O-H: C#CCC([O])=CCOC + hydrogen atom, [H] | 3.705
- C-O: C#CCC(O)=CC[O] + methyl radical, [CH3] | 3.579
- C-H: C#CCC(O)=C[CH]OC + hydrogen atom, [H] | 3.536
- C-H: C#C[CH]C(O)=CCOC + hydrogen atom, [H] | 3.500
- C-O: C#CCC(O)=C[CH2] + methoxy radical, C[O] | 3.154

### C#CCCC(O)=CCO

- C-H: [C]#CCCC(O)=CCO + hydrogen atom, [H] | 5.777
- C-C: [C]#C + [CH2]CC(O)=CCO | 5.452
- C-H: C#CCCC(O)=[C]CO + hydrogen atom, [H] | 4.848
- C-O: C#CCC[C]=CCO + hydroxyl radical, [OH] | 4.822
- C-C: C#CC[CH2] + O[C]=CCO | 4.541
- O-H: C#CCCC(O)=CC[O] + hydrogen atom, [H] | 4.497
- C-C: [CH]=C(O)CCC#C + [CH2]O | 4.424
- C-H: C#C[CH]CC(O)=CCO + hydrogen atom, [H] | 3.886
- C-H: C#CC[CH]C(O)=CCO + hydrogen atom, [H] | 3.801
- O-H: C#CCCC([O])=CCO + hydrogen atom, [H] | 3.636
- C-H: C#CCCC(O)=C[CH]O + hydrogen atom, [H] | 3.523
- C-O: C#CCCC(O)=C[CH2] + hydroxyl radical, [OH] | 3.491
- C-C: C#C[CH2] + [CH2]C(O)=CCO | 2.869